Reaction enthalpies from bond strengths (computed, isolated molecules, 298.15 K, bond dissociation enthalpies in kJ/mol, machine-learned potential, ±2 kJ/mol)

OCC1CCC(C2CC2)CC1 + chlorine (ClCl) → hydrogen chloride (Cl) + OCC1(Cl)CCC(C2CC2)CC1: ΔH -143.9 kJ/mol
  broken: H-C in OCC1CCC(C2CC2)CC1 411.6, Cl-Cl in chlorine (ClCl) 242.0
  formed: H-Cl in hydrogen chloride (Cl) 431.1, C-Cl in OCC1(Cl)CCC(C2CC2)CC1 366.4